# Effects of one substituent, calculated (isolated molecules, 298.15 K, machine-learned potential, ±0.5 kcal/mol)

## Bond dissociation enthalpy

| substituent | molecule | product | bond dissociation enthalpy (kcal/mol) |
| --- | --- | --- | --- |
| cyanomethyl | C=CCCO[SiH2]CC#N | C=CCCO[SiH]CC#N + [H] | 94.3 |
| bromo | C=CCCO[SiH2]Br | C=CCCO[SiH]Br + [H] | 92.2 |
| chloromethyl | C=CCCO[SiH2]CCl | C=CCCO[SiH]CCl + [H] | 93.6 |
| dimethylamino | C=CCCO[SiH2]N(C)C | C=CCCO[SiH]N(C)C + [H] | 94.6 |
| methyl | C=CCCO[SiH2]C | C=CCCO[SiH]C + [H] | 93.8 |
| H | C=CCCO[SiH3] | C=CCCO[SiH2] + [H] | 92.7 |

## Hydrogenation of the C#C bond to C=C with [H][H]

| substituent | molecule | product | reaction enthalpy (kcal/mol) |
| --- | --- | --- | --- |
| dimethylamino | CN(C)CC#CCO | CN(C)CC=CCO | -42.8 |
| acetamido | CC(=O)NCC#CCO | CC(=O)NCC=CCO | -44.5 |
| methoxy | COCC#CCO | COCC=CCO | -42.3 |
| cyclopropyl | OCC#CCC1CC1 | OCC=CCC1CC1 | -40.8 |
| H | CC#CCO | CC=CCO | -40.5 |
| nitro | O=[N+]([O-])CC#CCO | O=[N+]([O-])CC=CCO | -45.2 |
| methyl | CCC#CCO | CCC=CCO | -40.7 |
| acetyl | CC(=O)CC#CCO | CC(=O)CC=CCO | -41.9 |
| amino | NCC#CCO | NCC=CCO | -41.4 |
| cyano | N#CCC#CCO | N#CCC=CCO | -44.8 |
| methylthio | CSCC#CCO | CSCC=CCO | -42.6 |
| benzyl | OCC#CCCc1ccccc1 | OCC=CCCc1ccccc1 | -41.0 |

## Proton affinity

| substituent | molecule | product | proton affinity (kcal/mol) |
| --- | --- | --- | --- |
| H | Fc1cccnn1 | Fc1cccn[nH+]1 | 208.7 |
| acetyl | CC(=O)c1ccc(F)nn1 | CC(=O)c1ccc(F)[nH+]n1 | 205.8 |
| methylthio | CSc1ccc(F)nn1 | CSc1ccc(F)[nH+]n1 | 213.6 |
| hydroxy | Oc1ccc(F)nn1 | Oc1ccc(F)[nH+]n1 | 209.0 |
| carbamoyl | NC(=O)c1ccc(F)nn1 | NC(=O)c1ccc(F)[nH+]n1 | 204.9 |
| tert-butyl | CC(C)(C)c1ccc(F)nn1 | CC(C)(C)c1ccc(F)[nH+]n1 | 215.9 |
| benzyl | Fc1ccc(Cc2ccccc2)nn1 | Fc1ccc(Cc2ccccc2)n[nH+]1 | 215.5 |
| trifluoromethyl | Fc1ccc(C(F)(F)F)nn1 | Fc1ccc(C(F)(F)F)n[nH+]1 | 199.9 |
| chloro | Fc1ccc(Cl)nn1 | Fc1ccc(Cl)n[nH+]1 | 204.4 |
| isopropyl | CC(C)c1ccc(F)nn1 | CC(C)c1ccc(F)[nH+]n1 | 215.1 |
| cyclopropyl | Fc1ccc(C2CC2)nn1 | Fc1ccc(C2CC2)n[nH+]1 | 215.2 |
| dimethylamino | CN(C)c1ccc(F)nn1 | CN(C)c1ccc(F)[nH+]n1 | 222.5 |